Calculated conformers (isolated molecules, atoms numbered as in the SMILES, hydrogens last, ±0.4 kJ/mol)

N#CC/C=C/C=C/c1ccccc1

conformer	shape	energy above the lowest (kJ/mol)
1	C2-C3-C4-C5 -1°; C4-C5-C6-C7 -180°; C6-C7-C8-C9 -175°	0.00
2	C2-C3-C4-C5 -124°; C4-C5-C6-C7 -180°; C6-C7-C8-C9 180°	3.09
3	C2-C3-C4-C5 1°; C4-C5-C6-C7 34°; C6-C7-C8-C9 -167°	13.30

N#CC/C=C/C=C\c1ccccc1

conformer	shape	energy above the lowest (kJ/mol)
1	C2-C3-C4-C5 3°; C4-C5-C6-C7 175°; C6-C7-C8-C9 -39°	0.00
2	C2-C3-C4-C5 -126°; C4-C5-C6-C7 -177°; C6-C7-C8-C9 -139°	2.92
3	C2-C3-C4-C5 -123°; C4-C5-C6-C7 176°; C6-C7-C8-C9 -43°	3.17
4	C2-C3-C4-C5 1°; C4-C5-C6-C7 -43°; C6-C7-C8-C9 -45°	14.82
5	C2-C3-C4-C5 -111°; C4-C5-C6-C7 -41°; C6-C7-C8-C9 -42°	16.81